**Calculated electron affinities of radicals (isolated molecules, 298.15 K, machine-learned potential, ±2 kJ/mol)**

{"radical": "C1[N]CC2CCSC2N1", "anion": "C1[N-]CC2CCSC2N1", "electron_affinity_kj_per_mol": 124}